Isomers of C6H10N2O2 (calculated, isolated molecules, 298.15 K, machine-learned potential, ±1.9 kJ/mol)

isomer                         enthalpy above the lowest of these (kJ/mol)
CCNC(=O)[C@@H](C#N)CO          0
CC(=O)[C@@](O)(C#N)CCN         50
CC(C)[C@@H](C#N)C[N+](=O)[O-]  275
C=C(/C=C/N(C)C)[N+](=O)[O-]    400